**Heats of reaction, computed (gas phase, 298.15 K, ±3 kJ/mol)**

reaction,type,ΔH (kJ/mol),ΔG (kJ/mol)
NC(=O)C=CC1CC1N + hydrogen ([H][H]) → CC(C=CC(N)=O)CN,opening of the three-membered ring with hydrogen,-141.2,-109.2
NC(=O)C=CC1CC1N + hydrogen bromide (Br) → NC(=O)C(Br)CC1CC1N,addition of hydrogen bromide to the C=C bond,-54.4,-6.1
NC(=O)C=CC1CC1N + methane (C) → CC=CC1CC1N + formamide (NC=O),exchange of groups with methane,45.2,36.9
NC(=O)C=CC1CC1N + bromine (BrBr) → NC(=O)C(Br)C(Br)C1CC1N,addition of bromine to the C=C bond,-99.9,-47.4